Conformers (calculated, gas phase, atoms numbered as in the SMILES, hydrogens last, from a machine-learned potential, ±0.004 eV)

NN[C@]1(C[C@@H](C2CCCCC2)S(N)(=O)=O)CSCC[C@H](C(F)F)C1:

conformer,shape,ΔE (eV)
1,H25-N1-N2-C3 147°; N1-N2-C3-C4 45°; N2-C3-C4-C5 91°; C3-C4-C5-C6 150°; C4-C5-C6-C7 -76°; C5 on C6 equatorial; hydrogen bond N2-H···O14 2.09 Å,0.000
2,H25-N1-N2-C3 -90°; N1-N2-C3-C4 -70°; N2-C3-C4-C5 -57°; C3-C4-C5-C6 128°; C4-C5-C6-C7 -80°; C5 on C6 equatorial,0.034
3,H25-N1-N2-C3 147°; N1-N2-C3-C4 58°; N2-C3-C4-C5 -175°; C3-C4-C5-C6 124°; C4-C5-C6-C7 59°; C5 on C6 equatorial,0.125
4,H25-N1-N2-C3 -34°; N1-N2-C3-C4 -65°; N2-C3-C4-C5 -42°; C3-C4-C5-C6 131°; C4-C5-C6-C7 -159°; C5 on C6 equatorial,0.138
5,H25-N1-N2-C3 153°; N1-N2-C3-C4 -71°; N2-C3-C4-C5 -69°; C3-C4-C5-C6 129°; C4-C5-C6-C7 176°,0.184

NN[C@]1(C[C@@H](O)Cl)CNCN1:

conformer,shape,ΔE (eV)
1,H12-N1-N2-C3 -180°; N1-N2-C3-C4 -80°; N2-C3-C4-C5 66°; C3-C4-C5-O6 -59°; C4-C5-O6-H18 47°,0.000
2,H12-N1-N2-C3 79°; N1-N2-C3-C4 178°; N2-C3-C4-C5 -72°; C3-C4-C5-O6 43°; C4-C5-O6-H18 2°,0.058
3,H12-N1-N2-C3 -71°; N1-N2-C3-C4 -64°; N2-C3-C4-C5 -45°; C3-C4-C5-O6 171°; C4-C5-O6-H18 -177°,0.184
4,H12-N1-N2-C3 148°; N1-N2-C3-C4 166°; N2-C3-C4-C5 -78°; C3-C4-C5-O6 62°; C4-C5-O6-H18 178°; hydrogen bond N2-H···O6 2.09 Å,0.195
5,H12-N1-N2-C3 -168°; N1-N2-C3-C4 -53°; N2-C3-C4-C5 -166°; C3-C4-C5-O6 -37°; C4-C5-O6-H18 57°; hydrogen bond O6-H···N9 1.84 Å,0.224

NN[C@]1(CCO)C[C@H](Br)[C@H](C(=O)O[C@@H]2CCCO2)N1:

conformer,shape,ΔE (eV)
1,H20-N1-N2-C3 -94°; N1-N2-C3-C4 -72°; N2-C3-C4-C5 -56°; C3-C4-C5-O6 -69°; C4-C5-O6-H27 176°; hydrogen bond N1-H···O12 2.22 Å,0.000
2,H20-N1-N2-C3 94°; N1-N2-C3-C4 69°; N2-C3-C4-C5 40°; C3-C4-C5-O6 46°; C4-C5-O6-H27 -73°,0.048
3,H20-N1-N2-C3 -103°; N1-N2-C3-C4 -93°; N2-C3-C4-C5 69°; C3-C4-C5-O6 72°; C4-C5-O6-H27 -39°; hydrogen bond O6-H···N19 2.04 Å,0.081
4,H20-N1-N2-C3 -34°; N1-N2-C3-C4 -68°; N2-C3-C4-C5 -49°; C3-C4-C5-O6 -76°; C4-C5-O6-H27 169°; hydrogen bond N2-H···O12 2.23 Å,0.086
5,H20-N1-N2-C3 160°; N1-N2-C3-C4 -72°; N2-C3-C4-C5 174°; C3-C4-C5-O6 -177°; C4-C5-O6-H27 -54°,0.196

NN[C@]1(CCO)C[C@H](Br)[C@@H](C(=O)O[C@H]2CCCO2)N1:

conformer,shape,ΔE (eV)
1,H20-N1-N2-C3 -90°; N1-N2-C3-C4 56°; N2-C3-C4-C5 59°; C3-C4-C5-O6 -74°; C4-C5-O6-H27 -179°,0.000
2,H20-N1-N2-C3 -76°; N1-N2-C3-C4 -73°; N2-C3-C4-C5 81°; C3-C4-C5-O6 65°; C4-C5-O6-H27 43°; hydrogen bond O6-H···O12 2.16 Å; hydrogen bond N19-H···O6 2.01 Å,0.015
3,H20-N1-N2-C3 164°; N1-N2-C3-C4 -66°; N2-C3-C4-C5 -179°; C3-C4-C5-O6 71°; C4-C5-O6-H27 174°; hydrogen bond N19-H···O12 2.27 Å,0.082
4,H20-N1-N2-C3 32°; N1-N2-C3-C4 -162°; N2-C3-C4-C5 -172°; C3-C4-C5-O6 -177°; C4-C5-O6-H27 177°; hydrogen bond N1-H···N19 2.25 Å; hydrogen bond N19-H···O12 2.25 Å,0.098
5,H20-N1-N2-C3 83°; N1-N2-C3-C4 178°; N2-C3-C4-C5 65°; C3-C4-C5-O6 -70°; C4-C5-O6-H27 48°,0.140

NN[C@]1(CCO)C[C@@H](Br)[C@H](C(=O)O[C@@H]2CCCO2)N1:

conformer,shape,ΔE (eV)
1,H20-N1-N2-C3 -150°; N1-N2-C3-C4 -177°; N2-C3-C4-C5 172°; C3-C4-C5-O6 -70°; C4-C5-O6-H27 51°; hydrogen bond O6-H···N19 1.98 Å; hydrogen bond N19-H···O12 2.26 Å,0.000
2,H20-N1-N2-C3 -98°; N1-N2-C3-C4 165°; N2-C3-C4-C5 161°; C3-C4-C5-O6 -72°; C4-C5-O6-H27 47°; hydrogen bond O6-H···N19 1.96 Å; hydrogen bond N19-H···O12 2.18 Å,0.104
3,H20-N1-N2-C3 -83°; N1-N2-C3-C4 -58°; N2-C3-C4-C5 176°; C3-C4-C5-O6 180°; C4-C5-O6-H27 178°; hydrogen bond N1-H···O12 2.15 Å,0.127
4,H20-N1-N2-C3 -85°; N1-N2-C3-C4 180°; N2-C3-C4-C5 64°; C3-C4-C5-O6 69°; C4-C5-O6-H27 -37°; hydrogen bond O6-H···N19 1.97 Å,0.157
5,H20-N1-N2-C3 86°; N1-N2-C3-C4 58°; N2-C3-C4-C5 180°; C3-C4-C5-O6 -63°; C4-C5-O6-H27 -67°; hydrogen bond N19-H···O6 2.10 Å,0.299

NN[C@]1(CCO)CCNC1:

conformer,shape,ΔE (eV)
1,H11-N1-N2-C3 17°; N1-N2-C3-C4 -175°; N2-C3-C4-C5 -60°; C3-C4-C5-O6 68°; C4-C5-O6-H18 -49°; hydrogen bond N1-H···N9 2.20 Å,0.000
2,H11-N1-N2-C3 150°; N1-N2-C3-C4 168°; N2-C3-C4-C5 158°; C3-C4-C5-O6 55°; C4-C5-O6-H18 -72°; hydrogen bond O6-H···N9 1.95 Å,0.030
3,H11-N1-N2-C3 -153°; N1-N2-C3-C4 85°; N2-C3-C4-C5 -46°; C3-C4-C5-O6 -57°; C4-C5-O6-H18 76°,0.104
4,H11-N1-N2-C3 -92°; N1-N2-C3-C4 55°; N2-C3-C4-C5 60°; C3-C4-C5-O6 -68°; C4-C5-O6-H18 -172°,0.165
5,H11-N1-N2-C3 31°; N1-N2-C3-C4 69°; N2-C3-C4-C5 55°; C3-C4-C5-O6 70°; C4-C5-O6-H18 -174°,0.207